Reaction energies, calculated (gas phase, 298.15 K, from a machine-learned potential, ±0.5 kcal/mol)

{"reaction": "CC(CCC=O)C(N)=O + methane, C -> formaldehyde, C=O + CCCC(C)C(N)=O", "heat_of_reaction_kcal_per_mol": 12.2, "delta_g_kcal_per_mol": 9.6, "log10_k": -7.0}
{"reaction": "CC(C=O)CC=O + water, O -> CC(CC=O)C(O)O", "heat_of_reaction_kcal_per_mol": -8.4, "delta_g_kcal_per_mol": 4.2, "log10_k": -3.1}
{"reaction": "CP(C)C1=CC1 + hydrogen bromide, Br -> CP(C)C1CC1Br", "heat_of_reaction_kcal_per_mol": -37.0, "delta_g_kcal_per_mol": -25.6, "log10_k": 18.8}